Geometry (calculated, isolated molecules, Å, at the energy minimum)

CC(C)[C@]1(OC(F)(F)F)C[C@@](C)(B(O)O)[C@@H](N)O1, C9H17BF3NO4:

Rotational constants (GHz): 0.622, 0.320, 0.262

35
C9H17BF3NO4
C -2.28 1.10 0.65
H -2.92 1.11 1.53
H -4.19 -1.98 -0.62
H 2.12 -0.01 -2.56
H -0.06 2.64 -1.01
H -0.88 0.19 2.54
C -1.55 -0.24 0.51
C -0.63 -0.20 -0.73
C 0.94 2.57 -0.56
C 0.77 0.09 -0.17
O 0.61 0.35 1.19
H -1.57 1.92 0.73
C -0.55 -0.36 1.66
H 0.85 2.77 0.50
B -2.65 -1.39 0.40
C 2.74 -1.39 0.05
H -2.92 1.28 -0.22
F 3.63 -0.97 -0.86
O -2.73 -2.47 1.22
H 0.76 1.08 -2.83
H 2.39 1.72 -2.75
H -0.94 0.59 -1.41
O -3.56 -1.25 -0.61
H 0.37 -1.70 2.87
N -0.26 -1.71 2.08
H -1.97 -2.46 1.83
C 1.57 1.21 -0.83
H -0.60 -1.13 -1.29
H 2.56 1.21 -0.37
F 3.05 -0.79 1.20
H 0.21 -2.21 1.33
F 2.93 -2.70 0.21
O 1.47 -1.21 -0.34
H 1.55 3.35 -1.01
C 1.72 0.98 -2.33

CC(C)[C@]1(OC(F)(F)F)C[C@H]2CCO[C@H]2[C@H]2NCS[C@@H]2N1, C13H21F3N2O2S:

Rotational constants (GHz): 0.360, 0.252, 0.204

42
C13H21F3N2O2S
H -0.65 0.29 2.16
H -1.11 -0.92 1.01
N 1.41 -2.28 -2.26
C 1.15 -1.65 2.40
H -0.44 -3.12 2.07
C -0.26 3.41 -0.53
H 1.18 1.96 0.09
H 2.20 -1.76 2.67
H -0.80 2.95 2.18
O 0.68 -2.82 0.39
H 0.79 3.65 1.89
C 0.93 -1.88 -3.55
H -1.26 3.74 -0.26
H -0.27 3.15 -1.59
H 0.42 4.25 -0.40
C 1.07 -1.22 -1.33
F -4.21 1.40 0.65
N -0.67 0.57 -1.17
F -3.18 -0.27 -0.26
F -3.29 1.63 -1.28
C 0.20 2.73 1.83
H -1.06 -1.46 -0.98
C 1.40 -1.62 0.09
H 1.75 0.14 1.31
C -0.40 -0.80 -1.54
H 1.62 -1.17 -4.00
H 0.60 -1.33 3.28
H -0.33 1.24 -1.84
H 1.18 -3.82 2.13
H 2.47 -1.81 0.14
O -2.06 1.48 0.58
C 0.60 -2.95 1.81
C 0.17 2.26 0.38
C 1.02 -0.67 1.22
C -3.14 1.06 -0.07
C -0.70 1.00 0.17
S -0.71 -1.04 -3.31
H 0.65 2.00 2.50
H 0.80 -2.73 -4.21
H 0.94 -3.13 -1.95
C -0.40 -0.11 1.18
H 1.69 -0.35 -1.59